Calculated positions (Å), relaxed molecules. Atoms in the order of the SMILES, hydrogens last

N[C@H]1CC[C@@H]1c1cccs1

{"atoms": ["N", "C", "C", "C", "C", "C", "C", "C", "C", "S", "H", "H", "H", "H", "H", "H", "H", "H", "H", "H", "H"],
 "positions": [[-1.83, 0.54, 1.89], [-0.51, 0.05, 1.56], [-0.04, -1.25, 2.24], [0.77, -1.55, 0.96], [-0.18, -0.61, 0.19], [0.3, 0.22, -0.94], [-0.24, 0.34, -2.2], [0.46, 1.26, -3.03], [1.51, 1.84, -2.38], [1.66, 1.26, -0.77], [-2.04, 1.38, 1.38], [-2.53, -0.15, 1.65], [0.21, 0.84, 1.75], [0.49, -1.16, 3.19], [-0.87, -1.94, 2.35], [0.83, -2.58, 0.62], [1.77, -1.13, 1.01], [-1.06, -1.18, -0.14], [-1.1, -0.23, -2.51], [0.19, 1.48, -4.05], [2.21, 2.57, -2.76]]}

C/C(=C\C(N)=O)C(N)=O

{"atoms": ["C", "C", "C", "C", "N", "O", "C", "N", "O", "H", "H", "H", "H", "H", "H", "H", "H"],
 "positions": [[0.06, -1.63, -0.36], [0.32, -0.15, -0.27], [-0.39, 0.73, 0.45], [-1.58, 0.43, 1.3], [-2.11, 1.54, 1.87], [-2.05, -0.68, 1.48], [1.48, 0.44, -1.04], [2.22, -0.44, -1.75], [1.73, 1.63, -1.02], [-0.8, -1.9, 0.24], [0.93, -2.19, 0.0], [-0.11, -1.92, -1.4], [-0.06, 1.76, 0.4], [-2.93, 1.44, 2.44], [-1.74, 2.46, 1.7], [3.0, -0.09, -2.27], [2.02, -1.42, -1.77]]}

NCSCO

{"atoms": ["N", "C", "S", "C", "O", "H", "H", "H", "H", "H", "H", "H"],
 "positions": [[0.76, -1.25, 0.14], [1.06, 0.11, 0.62], [0.5, 1.34, -0.56], [-1.27, 0.97, -0.47], [-1.64, -0.23, -1.08], [1.03, -1.93, 0.83], [1.29, -1.43, -0.7], [2.13, 0.3, 0.77], [0.54, 0.26, 1.56], [-1.78, 1.78, -0.99], [-1.55, 0.99, 0.58], [-1.07, -0.91, -0.7]]}